# Conformers of C=C[C@@H](OC/C=C/F)OC(F)(F)F, calculated (gas phase, atoms numbered as in the SMILES, hydrogens last, ±0.1 kcal/mol)

conformer: shape | relative energy (kcal/mol)
1: C1-C2-C3-O4 128°; C2-C3-O4-C5 -171°; C3-O4-C5-C6 171°; O4-C5-C6-C7 119°; C2-C3-O9-C10 109° | 0.00
2: C1-C2-C3-O4 7°; C2-C3-O4-C5 -171°; C3-O4-C5-C6 171°; O4-C5-C6-C7 117°; C2-C3-O9-C10 110° | 0.11
3: C1-C2-C3-O4 -127°; C2-C3-O4-C5 -170°; C3-O4-C5-C6 172°; O4-C5-C6-C7 117°; C2-C3-O9-C10 114° | 0.31
4: C1-C2-C3-O4 8°; C2-C3-O4-C5 -164°; C3-O4-C5-C6 82°; O4-C5-C6-C7 8°; C2-C3-O9-C10 105° | 0.92
5: C1-C2-C3-O4 126°; C2-C3-O4-C5 -175°; C3-O4-C5-C6 -102°; O4-C5-C6-C7 -113°; C2-C3-O9-C10 104° | 1.01